Computed forces (±0.2 kcal/mol/Å), one bond to hydrogen stretched or pressed. Atoms in the order of the SMILES, hydrogens last

molecule                           bond    relaxed length (Å)  length (Å)  force on H, away from its neighbour (kcal/mol/Å)  energy above the relaxed shape (kcal/mol)
C=C[C@@H](C)S/C=C/NC(C)=O          C4–H16  1.090               1.003       85.4                                              3.4
C(=C\[C@@H]1C[C@H]1C1CCC1)/C1CCC1  C4–H18  1.080               1.296       -96.2                                             12.8